A relaxed molecule: calculated positions (Å); atoms in no particular order

27
C11H12O2S2
C 3.095 -2.829 0.705
H 0.306 -0.122 -0.689
C -2.613 0.892 2.636
C -2.052 3.230 -2.520
C 1.801 -0.666 0.721
O -1.784 3.116 -1.116
O -1.770 0.884 -1.379
H -1.224 2.821 -3.092
C 3.268 -4.000 -0.078
S 0.573 1.733 0.867
H -2.730 1.876 3.069
H -3.074 0.062 3.150
C -1.638 1.859 -0.682
H 2.314 -0.372 1.629
C 2.509 -3.980 -1.213
H -1.811 -0.281 1.084
H 3.600 -2.642 1.640
H -1.488 2.785 1.232
C 2.206 -1.937 0.155
H 3.922 -4.816 0.186
C -1.258 1.822 0.779
C -1.921 0.706 1.513
H -2.963 2.697 -2.774
H -2.161 4.292 -2.707
H 2.444 -4.729 -1.984
S 1.586 -2.541 -1.338
C 0.864 0.142 0.202

SMILES: C=C[C@@H](S/C=C/c1cccs1)C(=O)OC